Calculated positions (Å), relaxed molecules. Atoms in no particular order

atom  x (Å)   y (Å)   z (Å)
H1    -1.196  -2.220  3.027
C2    -0.223  0.467   -2.728
O3    0.213   -1.012  1.172
C4    -0.855  1.763   -2.503
C5    -0.353  -1.631  3.385
C6    -0.091  -0.465  2.470
H7    -0.831  -0.363  -3.066
H8    1.687   -0.495  -2.660
H9    -1.915  1.875   -2.689
O10   -0.069  1.520   -3.677
O11   0.462   1.093   0.398
H12   -0.411  2.436   -1.782
C13   1.044   0.100   -2.016
H14   -0.955  0.189   2.380
H15   -0.586  -1.267  4.384
H16   0.755   0.135   2.800
H17   0.519   -2.278  3.446
H18   1.566   0.998   -1.696
O19   0.763   -0.744  -0.892
C20   0.475   -0.100  0.243

Bonds of each atom but hydrogen, with their lengths:
C2: C4 1.459, H7 1.083, O10 1.426, C13 1.499
O3: C6 1.441, C20 1.328
C4: C2 1.459, H9 1.082, O10 1.434, H12 1.082
C5: H1 1.089, C6 1.505, H15 1.088, H17 1.088
C6: O3 1.441, C5 1.505, H14 1.087, H16 1.088
O10: C2 1.426, C4 1.434
O11: C20 1.203
C13: C2 1.499, H8 1.087, H18 1.087, O19 1.433
O19: C13 1.433, C20 1.336
C20: O3 1.328, O11 1.203, O19 1.336

Double bond: O11=C20

SMILES: CCOC(=O)OC[C@H]1CO1

Atoms in the order of the SMILES: C5, C6, O3, C20, O11, O19, C13, C2, C4, O10

atom  x (Å)   y (Å)   z (Å)
H1    -0.482  1.331   1.649
H2    1.847   2.360   0.561
O3    -0.928  -1.283  0.402
C4    1.804   0.498   -0.545
O5    -2.696  -0.050  1.823
O6    0.961   -0.574  -0.591
C7    2.992   0.442   -1.432
C8    -0.013  -0.296  0.293
F9    3.723   1.545   -1.268
F10   2.656   0.359   -2.723
C11   1.368   1.425   0.336
H12   -3.562  0.328   -0.623
F13   3.768   -0.612  -1.167
C14   0.159   0.902   0.901
O15   -3.073  -2.363  0.753
P16   -2.457  -0.923  0.687
H17   -3.132  -2.691  1.654
O18   -2.935  -0.394  -0.711

Bonds of each atom but hydrogen, with their lengths:
O3: C8 1.350, P16 1.596
C4: O6 1.365, C7 1.484, C11 1.351
O5: P16 1.452
O6: C4 1.365, C8 1.344
C7: C4 1.484, F9 1.333, F10 1.337, F13 1.335
C8: O3 1.350, O6 1.344, C14 1.354
F9: C7 1.333
F10: C7 1.337
C11: H2 1.074, C4 1.351, C14 1.433
F13: C7 1.335
C14: H1 1.074, C8 1.354, C11 1.433
O15: P16 1.568, H17 0.961
P16: O3 1.596, O5 1.452, O15 1.568, O18 1.569
O18: H12 0.960, P16 1.569

Double bond: O5=P16
Aromatic bonds: C4:O6, C4:C11, O6:C8, C8:C14, C11:C14

SMILES: O=P(O)(O)Oc1ccc(C(F)(F)F)o1

Atoms in the order of the SMILES: O5, P16, O18, O15, O3, C8, C14, C11, C4, C7, F10, F9, F13, O6

atom  x (Å)   y (Å)   z (Å)
C1    0.554   -0.501  -2.132
H2    -0.223  -2.474  2.008
H3    0.436   -1.172  3.004
H4    0.168   2.419   -2.482
H5    -1.742  0.930   2.240
H6    -2.590  -0.963  0.843
H7    1.766   1.752   -2.860
H8    -0.847  1.641   0.889
N9    1.136   1.514   -0.841
H10   1.100   -1.548  0.198
C11   0.853   0.272   -0.868
H12   1.606   -0.100  1.072
H13   0.123   0.119   -2.911
H14   -1.483  -1.936  -0.125
C15   -0.393  -1.452  2.353
H16   -0.007  1.242   2.380
H17   -1.805  -0.248  -0.560
C18   0.836   -0.509  0.417
H19   -0.094  -1.347  -1.937
C20   1.176   2.258   -2.093
C21   -0.508  -0.488  1.175
C22   -0.794  0.916   1.700
Cl23  2.082   -1.176  -2.786
C24   -1.659  -0.936  0.275
H25   -1.308  -1.442  2.947
H26   1.618   3.231   -1.904

Bonds of each atom but hydrogen, with their lengths:
C1: C11 1.511, H13 1.085, H19 1.083, Cl23 1.794
N9: C11 1.274, C20 1.457
C11: C1 1.511, N9 1.274, C18 1.504
C15: H2 1.092, H3 1.091, C21 1.527, H25 1.091
C18: H10 1.094, C11 1.504, H12 1.091, C21 1.543
C20: H4 1.092, H7 1.092, N9 1.457, H26 1.085
C21: C15 1.527, C18 1.543, C22 1.526, C24 1.528
C22: H5 1.091, H8 1.089, H16 1.090, C21 1.526
Cl23: C1 1.794
C24: H6 1.091, H14 1.091, H17 1.092, C21 1.528

Double bond: N9=C11

SMILES: C/N=C(\CCl)CC(C)(C)C

Atoms in the order of the SMILES: C20, N9, C11, C1, Cl23, C18, C21, C24, C22, C15

atom  x (Å)   y (Å)   z (Å)
H1    -1.515  -0.908  3.698
C2    -1.161  -0.092  3.088
O3    1.573   -0.454  -0.081
H4    -0.119  -1.672  -1.774
C5    0.784   0.423   0.174
C6    -0.371  -1.047  -2.627
H7    -1.453  -0.938  -2.672
C8    0.308   0.306   -2.509
H9    -0.139  1.784   1.568
C10   0.542   0.934   1.581
H11   1.390   0.203   -2.445
H12   -0.037  -1.554  -3.533
S13   -0.214  1.226   -1.045
H14   0.611   -1.059  2.511
H15   1.512   1.268   1.955
H16   -1.784  0.791   3.023
C17   0.002   -0.166  2.444
H18   0.068   0.952   -3.352

Bonds of each atom but hydrogen, with their lengths:
C2: H1 1.079, H16 1.083, C17 1.331
O3: C5 1.207
C5: O3 1.207, C10 1.516, S13 1.768
C6: H4 1.087, H7 1.088, C8 1.518, H12 1.091
C8: C6 1.518, H11 1.089, S13 1.806, H18 1.089
C10: C5 1.516, H9 1.089, H15 1.092, C17 1.499
S13: C5 1.768, C8 1.806
C17: C2 1.331, C10 1.499, H14 1.083

Double bonds: C2=C17, O3=C5

SMILES: C=CCC(=O)SCC

Atoms in the order of the SMILES: C2, C17, C10, C5, O3, S13, C8, C6

atom  x (Å)   y (Å)   z (Å)
O1    2.824   0.727   4.477
H2    -1.525  1.439   -0.654
C3    -1.051  0.529   -0.280
C4    -1.016  -0.535  -1.350
H5    2.991   0.317   1.478
O6    1.305   2.070   3.304
H7    0.834   2.161   2.469
H8    0.584   -0.437  -2.954
H9    -2.040  -0.704  -4.273
S10   0.604   1.033   0.251
H11   -1.583  0.188   0.606
C12   -1.566  -1.054  -3.359
H13   2.577   -1.037  2.544
C14   -0.451  -0.181  -2.743
C15   0.950   -0.281  1.420
H16   -0.533  -1.431  -0.960
H17   2.700   1.416   5.133
H18   -2.897  -1.765  -1.658
B19   2.090   0.962   3.359
C20   -2.351  -0.905  -2.038
H21   -0.611  0.876   -2.966
C22   2.235   -0.078  2.162
H23   -1.230  -2.079  -3.502
H24   -3.019  -0.043  -2.073
O25   0.181   -1.189  1.610

Bonds of each atom but hydrogen, with their lengths:
O1: H17 0.959, B19 1.358
C3: H2 1.092, C4 1.509, S10 1.810, H11 1.088
C4: C3 1.509, C14 1.544, H16 1.090, C20 1.547
O6: H7 0.963, B19 1.359
S10: C3 1.810, C15 1.792
C12: H9 1.087, C14 1.544, C20 1.544, H23 1.088
C14: C4 1.544, H8 1.087, C12 1.544, H21 1.092
C15: S10 1.792, C22 1.498, O25 1.205
B19: O1 1.358, O6 1.359, C22 1.592
C20: C4 1.547, C12 1.544, H18 1.087, H24 1.091
C22: H5 1.093, H13 1.087, C15 1.498, B19 1.592
O25: C15 1.205

Double bond: C15=O25

SMILES: O=C(CB(O)O)SCC1CCC1

Atoms in the order of the SMILES: O25, C15, C22, B19, O6, O1, S10, C3, C4, C20, C12, C14

atom  x (Å)   y (Å)   z (Å)
C1    -1.895  -0.978  -0.637
H2    -1.667  0.562   1.634
H3    3.501   0.812   -0.384
H4    -0.697  -3.336  0.076
C5    1.573   2.474   -0.481
O6    0.430   0.528   0.146
H7    -0.525  -3.008  1.804
C8    0.364   -0.879  0.421
H9    -1.477  -1.509  -1.494
C10   -1.108  -2.770  0.914
H11   0.807   -1.419  -0.417
H12   -2.712  -0.818  1.977
H13   -1.116  -0.716  2.723
H14   0.698   2.921   -0.017
H15   2.467   2.987   -0.137
C16   -1.679  -0.511  1.811
N17   2.681   0.272   -0.127
C18   1.647   1.005   -0.141
H19   0.963   -1.089  1.310
H20   -1.895  0.087   -0.865
C21   1.469   2.704   -1.968
H22   -2.131  -3.107  1.080
F23   2.552   2.256   -2.614
F24   1.361   4.010   -2.235
F25   0.407   2.095   -2.500
C26   -1.089  -1.271  0.626
H27   -2.928  -1.303  -0.509

Bonds of each atom but hydrogen, with their lengths:
C1: H9 1.091, H20 1.089, C26 1.527, H27 1.090
C5: H14 1.087, H15 1.087, C18 1.510, C21 1.508
O6: C8 1.435, C18 1.338
C8: O6 1.435, H11 1.091, H19 1.092, C26 1.519
C10: H4 1.092, H7 1.090, H22 1.090, C26 1.527
C16: H2 1.088, H12 1.090, H13 1.091, C26 1.526
N17: H3 1.015, C18 1.268
C18: C5 1.510, O6 1.338, N17 1.268
C21: C5 1.508, F23 1.338, F24 1.337, F25 1.335
F23: C21 1.338
F24: C21 1.337
F25: C21 1.335
C26: C1 1.527, C8 1.519, C10 1.527, C16 1.526

Double bond: N17=C18

SMILES: CC(C)(C)COC(=N)CC(F)(F)F

Atoms in the order of the SMILES: C10, C26, C16, C1, C8, O6, C18, N17, C5, C21, F24, F25, F23

atom  x (Å)   y (Å)   z (Å)
O1    1.260   -0.965  0.408
H2    2.398   0.586   1.283
H3    -0.335  -0.316  -1.748
Br4   1.863   1.437   -1.003
H5    -1.248  -1.537  -0.890
H6    0.128   -0.207  2.063
H7    -2.098  -0.104  -1.531
O8    -1.738  1.025   0.711
C9    1.615   0.372   0.568
C10   0.293   -0.072  1.000
C11   -0.956  0.244   0.220
C12   -1.180  -0.466  -1.079

Bonds of each atom but hydrogen, with their lengths:
O1: C9 1.393, C10 1.443
Br4: C9 1.914
O8: C11 1.209
C9: O1 1.393, H2 1.082, Br4 1.914, C10 1.460
C10: O1 1.443, H6 1.084, C9 1.460, C11 1.506
C11: O8 1.209, C10 1.506, C12 1.497
C12: H3 1.088, H5 1.090, H7 1.085, C11 1.497

Double bond: O8=C11

SMILES: CC(=O)[C@H]1O[C@H]1Br

Atoms in the order of the SMILES: C12, C11, O8, C10, O1, C9, Br4

atom  x (Å)   y (Å)   z (Å)
H1    2.214   2.086   -1.628
H2    -1.354  0.583   -2.278
H3    1.744   -0.184  -0.096
H4    -1.142  -1.007  0.400
H5    -1.816  2.235   -1.807
H6    -2.232  0.886   -0.760
O7    -1.309  -2.161  2.730
O8    0.413   -2.355  0.550
H9    1.186   -0.577  2.335
H10   0.709   -1.840  -1.467
N11   -0.655  -1.180  3.068
H12   0.874   3.029   -2.280
C13   -0.076  -1.026  0.641
H14   -0.132  0.586   2.106
C15   1.176   2.034   -1.956
P16   0.113   1.524   -0.554
O17   0.595   -0.902  -1.657
C18   0.693   -0.235  -0.413
H19   -0.176  -2.905  1.076
C20   -1.472  1.269   -1.441
H21   1.095   1.337   -2.789
O22   -0.600  -0.735  4.198
C23   0.149   -0.461  2.025

Bonds of each atom but hydrogen, with their lengths:
O7: N11 1.227
O8: C13 1.419, H19 0.962
N11: O7 1.227, O22 1.216, C23 1.500
C13: H4 1.093, O8 1.419, C18 1.526, C23 1.512
C15: H1 1.090, H12 1.089, P16 1.832, H21 1.089
P16: C15 1.832, C18 1.858, C20 1.834
O17: H10 0.964, C18 1.415
C18: H3 1.099, C13 1.526, P16 1.858, O17 1.415
C20: H2 1.089, H5 1.089, H6 1.090, P16 1.834
O22: N11 1.216
C23: H9 1.089, N11 1.500, C13 1.512, H14 1.087

Double bond: N11=O22

SMILES: CP(C)[C@H](O)[C@@H](O)C[N+](=O)[O-]

Atoms in the order of the SMILES: C20, P16, C15, C18, O17, C13, O8, C23, N11, O22, O7